Computed conformers (isolated molecules, atoms numbered as in the SMILES, hydrogens last, ±0.4 kJ/mol)

O=C1C[C@@H](S)CCN1Cl

{"conformer": "1", "shape": "C3-C4-S5-H13 62°", "energy_above_the_lowest_kj_per_mol": 0.0}
{"conformer": "2", "shape": "C3-C4-S5-H13 45°", "energy_above_the_lowest_kj_per_mol": 0.5}
{"conformer": "3", "shape": "C3-C4-S5-H13 -59°", "energy_above_the_lowest_kj_per_mol": 0.7}
{"conformer": "4", "shape": "C3-C4-S5-H13 -56°", "energy_above_the_lowest_kj_per_mol": 1.7}
{"conformer": "5", "shape": "C3-C4-S5-H13 -66°", "energy_above_the_lowest_kj_per_mol": 13.5}

17
O=C1C[C@@H](S)CCN1Cl conformer 1, 0.0 kJ/mol
O 0.97 -1.18 2.47
C 0.59 -0.59 1.48
C -0.57 -1.08 0.64
C -0.52 -0.67 -0.82
S -1.99 -1.21 -1.73
C -0.26 0.82 -0.92
C 1.06 1.16 -0.26
N 1.11 0.64 1.10
Cl 2.49 1.14 1.96
H -1.48 -0.67 1.10
H -0.61 -2.16 0.76
H 0.30 -1.21 -1.31
H -2.86 -0.49 -1.02
H -1.08 1.36 -0.43
H -0.24 1.14 -1.96
H 1.19 2.24 -0.20
H 1.89 0.76 -0.85

17
O=C1C[C@@H](S)CCN1Cl conformer 2, 0.5 kJ/mol
O 2.21 -1.60 0.45
C 1.18 -0.97 0.40
C 1.06 0.44 0.95
C 0.05 1.31 0.22
S 0.64 1.82 -1.42
C -1.28 0.57 0.17
C -1.15 -0.74 -0.57
N -0.00 -1.51 -0.07
Cl 0.13 -3.04 -0.79
H 2.06 0.87 0.92
H 0.77 0.35 2.00
H -0.07 2.25 0.75
H 1.11 0.63 -1.81
H -2.04 1.17 -0.32
H -1.61 0.38 1.20
H -2.04 -1.36 -0.43
H -1.03 -0.56 -1.64

17
O=C1C[C@@H](S)CCN1Cl conformer 3, 0.7 kJ/mol
O 1.72 -2.11 0.91
C 0.89 -1.27 0.63
C 0.57 -0.90 -0.81
C 0.10 0.53 -0.99
S -0.48 0.86 -2.68
C -1.05 0.80 -0.03
C -0.57 0.63 1.40
N 0.08 -0.67 1.58
Cl 0.50 -0.98 3.20
H 1.47 -1.10 -1.38
H -0.20 -1.58 -1.16
H 0.91 1.23 -0.76
H 0.66 0.55 -3.29
H -1.44 1.81 -0.15
H -1.87 0.10 -0.24
H -1.41 0.67 2.09
H 0.12 1.43 1.67

17
O=C1C[C@@H](S)CCN1Cl conformer 4, 1.7 kJ/mol
O -2.43 -0.07 1.36
C -1.38 0.14 0.80
C -0.04 -0.27 1.39
C 1.03 -0.59 0.37
S 0.64 -2.11 -0.57
C 1.13 0.56 -0.62
C -0.19 0.80 -1.33
N -1.29 0.89 -0.37
Cl -2.78 1.27 -1.10
H 0.29 0.56 2.02
H -0.25 -1.11 2.05
H 1.99 -0.74 0.86
H 0.53 -2.91 0.50
H 1.42 1.46 -0.07
H 1.89 0.37 -1.37
H -0.16 1.74 -1.87
H -0.40 0.00 -2.05

O=C1C[C@@H](S)CCN1[N+](=O)[O-]

{"conformer": "1", "shape": "C3-C4-S5-H15 63°; C7-N8-N9-O10 -14°", "energy_above_the_lowest_kj_per_mol": 0.0}
{"conformer": "2", "shape": "C3-C4-S5-H15 -59°; C7-N8-N9-O10 -13°", "energy_above_the_lowest_kj_per_mol": 0.8}
{"conformer": "3", "shape": "C3-C4-S5-H15 -55°; C7-N8-N9-O10 13°", "energy_above_the_lowest_kj_per_mol": 1.3}
{"conformer": "4", "shape": "C3-C4-S5-H15 45°; C7-N8-N9-O10 14°", "energy_above_the_lowest_kj_per_mol": 1.4}
{"conformer": "5", "shape": "C3-C4-S5-H15 176°; C7-N8-N9-O10 13°", "energy_above_the_lowest_kj_per_mol": 1.7}

19
O=C1C[C@@H](S)CCN1[N+](=O)[O-] conformer 1, 0.0 kJ/mol
O 2.40 -0.13 1.17
C 1.31 0.06 0.71
C 0.04 0.07 1.54
C -1.14 -0.59 0.85
S -2.64 -0.51 1.86
C -1.32 -0.01 -0.54
C -0.06 -0.21 -1.36
N 1.09 0.37 -0.66
N 2.27 0.46 -1.46
O 2.26 -0.18 -2.50
O 3.14 1.18 -1.05
H -0.20 1.12 1.72
H 0.28 -0.39 2.49
H -0.95 -1.67 0.76
H -2.74 0.82 1.85
H -2.15 -0.48 -1.05
H -1.54 1.06 -0.45
H 0.11 -1.27 -1.56
H -0.15 0.30 -2.32

19
O=C1C[C@@H](S)CCN1[N+](=O)[O-] conformer 2, 0.8 kJ/mol
O 1.76 -0.18 1.95
C 0.91 0.07 1.13
C -0.57 -0.12 1.38
C -1.30 -0.71 0.18
S -3.10 -0.75 0.44
C -1.02 0.15 -1.05
C 0.47 0.16 -1.33
N 1.20 0.63 -0.14
N 2.57 0.90 -0.39
O 3.02 0.49 -1.44
O 3.15 1.55 0.45
H -0.66 -0.75 2.26
H -0.99 0.86 1.61
H -0.96 -1.72 -0.01
H -3.08 -1.52 1.53
H -1.53 -0.25 -1.92
H -1.38 1.16 -0.87
H 0.82 -0.83 -1.63
H 0.70 0.85 -2.14

19
O=C1C[C@@H](S)CCN1[N+](=O)[O-] conformer 3, 1.3 kJ/mol
O -0.60 -1.02 -2.26
C -0.23 -0.36 -1.34
C -0.88 0.94 -0.92
C -0.99 1.11 0.59
S -2.15 -0.09 1.33
C 0.38 0.90 1.21
C 0.95 -0.46 0.88
N 0.93 -0.67 -0.57
N 1.65 -1.82 -0.99
O 1.96 -2.61 -0.12
O 1.92 -1.88 -2.16
H -0.27 1.75 -1.33
H -1.85 0.97 -1.41
H -1.35 2.11 0.82
H -3.19 0.21 0.55
H 1.05 1.68 0.84
H 0.33 1.00 2.30
H 0.39 -1.26 1.38
H 1.98 -0.53 1.21

19
O=C1C[C@@H](S)CCN1[N+](=O)[O-] conformer 4, 1.4 kJ/mol
O 0.93 -2.14 1.00
C 0.50 -1.04 0.79
C 1.32 0.22 0.98
C 1.12 1.24 -0.14
S 1.94 0.73 -1.68
C -0.37 1.51 -0.30
C -1.13 0.24 -0.63
N -0.83 -0.78 0.39
N -1.66 -1.93 0.30
O -2.31 -2.05 -0.73
O -1.69 -2.66 1.26
H 1.00 0.67 1.93
H 2.36 -0.08 1.08
H 1.64 2.16 0.12
H 1.54 -0.55 -1.67
H -0.75 1.94 0.62
H -0.54 2.22 -1.11
H -0.87 -0.13 -1.62
H -2.20 0.42 -0.61

O=C1C[C@@H](S)CCN1c1ccccc1

{"conformer": "1", "shape": "C3-C4-S5-H18 60°; C7-N8-C9-C10 144°", "energy_above_the_lowest_kj_per_mol": 0.0}
{"conformer": "2", "shape": "C3-C4-S5-H18 -54°; C7-N8-C9-C10 145°", "energy_above_the_lowest_kj_per_mol": 0.7}
{"conformer": "3", "shape": "C3-C4-S5-H18 46°; C7-N8-C9-C10 112°", "energy_above_the_lowest_kj_per_mol": 2.3}
{"conformer": "4", "shape": "C3-C4-S5-H18 178°; C7-N8-C9-C10 35°", "energy_above_the_lowest_kj_per_mol": 2.4}
{"conformer": "5", "shape": "C3-C4-S5-H18 -56°; C7-N8-C9-C10 36°", "energy_above_the_lowest_kj_per_mol": 2.6}

O=C1C[C@@H]([N+](=O)[O-])CCN1Br

{"conformer": "1", "shape": "C3-C4-N5-O6 24°", "energy_above_the_lowest_kj_per_mol": 0.0}
{"conformer": "2", "shape": "C3-C4-N5-O6 61°", "energy_above_the_lowest_kj_per_mol": 3.0}
{"conformer": "3", "shape": "C3-C4-N5-O6 69°", "energy_above_the_lowest_kj_per_mol": 13.8}

18
O=C1C[C@@H]([N+](=O)[O-])CCN1Br conformer 1, 0.0 kJ/mol
O -1.97 1.98 -0.72
C -1.04 1.24 -0.56
C -0.19 1.31 0.71
C 0.58 0.06 1.06
N -0.33 -1.00 1.61
O -1.51 -0.95 1.31
O 0.19 -1.87 2.29
C 1.25 -0.52 -0.18
C 0.23 -0.81 -1.26
N -0.58 0.38 -1.53
Br -1.68 0.20 -3.01
H 0.53 2.11 0.56
H -0.86 1.61 1.51
H 1.31 0.23 1.85
H 1.79 -1.44 0.07
H 1.98 0.21 -0.54
H 0.74 -1.08 -2.19
H -0.42 -1.65 -0.98

18
O=C1C[C@@H]([N+](=O)[O-])CCN1Br conformer 2, 3.0 kJ/mol
O -1.05 -2.76 -0.51
C -0.68 -1.61 -0.46
C 0.46 -1.19 0.44
C 0.40 0.27 0.86
N 1.67 0.63 1.58
O 2.71 0.53 0.95
O 1.58 1.00 2.74
C 0.23 1.15 -0.35
C -1.10 0.81 -1.01
N -1.19 -0.62 -1.27
Br -2.66 -1.10 -2.29
H 0.45 -1.86 1.30
H 1.39 -1.35 -0.11
H -0.38 0.45 1.59
H 1.05 0.98 -1.04
H 0.23 2.21 -0.08
H -1.93 1.13 -0.37
H -1.19 1.33 -1.96

18
O=C1C[C@@H]([N+](=O)[O-])CCN1Br conformer 3, 13.8 kJ/mol
O -0.14 -2.53 -1.62
C -0.27 -1.47 -1.04
C 0.82 -0.42 -0.95
C 1.00 0.17 0.45
N 1.67 1.51 0.28
O 1.02 2.39 -0.25
O 2.82 1.61 0.67
C -0.33 0.36 1.19
C -1.51 0.23 0.24
N -1.42 -1.06 -0.43
Br -2.92 -2.12 -0.57
H 0.54 0.38 -1.63
H 1.74 -0.88 -1.31
H 1.70 -0.41 1.04
H -0.35 1.33 1.68
H -0.41 -0.41 1.95
H -1.53 1.04 -0.49
H -2.45 0.26 0.80

O=C1C[C@@H]([N+](=O)[O-])CCN1C1CC1

{"conformer": "1", "shape": "C3-C4-N5-O6 62°; C9-N10-C11-C12 66°", "energy_above_the_lowest_kj_per_mol": 0.0}
{"conformer": "2", "shape": "C3-C4-N5-O6 66°; C9-N10-C11-C12 -57°", "energy_above_the_lowest_kj_per_mol": 3.5}
{"conformer": "3", "shape": "C3-C4-N5-O6 72°; C9-N10-C11-C12 -131°", "energy_above_the_lowest_kj_per_mol": 7.9}
{"conformer": "4", "shape": "C3-C4-N5-O6 -83°; C9-N10-C11-C12 127°", "energy_above_the_lowest_kj_per_mol": 10.5}
{"conformer": "5", "shape": "C3-C4-N5-O6 71°; C9-N10-C11-C12 -39°", "energy_above_the_lowest_kj_per_mol": 13.9}

O=C1C[C@@H]([N+](=O)[O-])CCN1F

{"conformer": "1", "shape": "C3-C4-N5-O6 -154°", "energy_above_the_lowest_kj_per_mol": 0.0}
{"conformer": "2", "shape": "C3-C4-N5-O6 60°", "energy_above_the_lowest_kj_per_mol": 2.7}
{"conformer": "3", "shape": "C3-C4-N5-O6 72°", "energy_above_the_lowest_kj_per_mol": 16.9}
{"conformer": "4", "shape": "C3-C4-N5-O6 72°", "energy_above_the_lowest_kj_per_mol": 26.0}

18
O=C1C[C@@H]([N+](=O)[O-])CCN1F conformer 1, 0.0 kJ/mol
O -1.76 -0.21 -2.24
C -0.86 -0.01 -1.48
C -0.84 1.13 -0.48
C -0.10 0.85 0.81
N -0.90 -0.07 1.70
O -0.69 0.00 2.90
O -1.67 -0.84 1.16
C 1.24 0.16 0.54
C 1.05 -1.08 -0.31
N 0.36 -0.69 -1.54
F 0.25 -1.82 -2.34
H -1.88 1.40 -0.29
H -0.36 1.98 -0.96
H 0.04 1.75 1.41
H 1.72 -0.10 1.48
H 1.88 0.88 0.03
H 0.49 -1.85 0.21
H 2.02 -1.48 -0.60

18
O=C1C[C@@H]([N+](=O)[O-])CCN1F conformer 2, 2.7 kJ/mol
O -1.31 -1.81 -1.95
C -0.58 -1.18 -1.24
C -0.74 -1.10 0.27
C -0.48 0.31 0.78
N -0.50 0.29 2.29
O 0.32 -0.42 2.84
O -1.32 1.00 2.84
C 0.87 0.81 0.30
C 0.88 0.81 -1.22
N 0.58 -0.54 -1.69
F 0.60 -0.50 -3.08
H -1.75 -1.44 0.50
H -0.02 -1.78 0.73
H -1.28 0.99 0.51
H 1.05 1.82 0.66
H 1.65 0.16 0.69
H 0.16 1.52 -1.63
H 1.87 1.06 -1.59

18
O=C1C[C@@H]([N+](=O)[O-])CCN1F conformer 3, 16.9 kJ/mol
O 2.50 1.05 -1.01
C 1.70 0.34 -0.47
C 0.57 -0.40 -1.17
C -0.76 0.22 -0.72
N -1.84 -0.81 -0.93
O -1.84 -1.77 -0.18
O -2.62 -0.63 -1.85
C -0.72 0.64 0.76
C 0.35 -0.15 1.50
N 1.67 0.06 0.90
F 2.35 1.05 1.60
H 0.71 -0.33 -2.24
H 0.58 -1.45 -0.87
H -1.05 1.05 -1.36
H -1.70 0.50 1.22
H -0.47 1.70 0.80
H 0.14 -1.22 1.48
H 0.44 0.15 2.54

18
O=C1C[C@@H]([N+](=O)[O-])CCN1F conformer 4, 26.0 kJ/mol
O 0.28 -1.27 2.57
C 0.04 -0.69 1.54
C 1.03 0.21 0.84
C 0.83 0.44 -0.65
N 1.49 -0.71 -1.38
O 0.95 -1.80 -1.32
O 2.54 -0.46 -1.95
C -0.65 0.54 -1.06
C -1.59 0.44 0.13
N -1.19 -0.73 0.89
F -2.21 -1.11 1.76
H 2.03 -0.16 1.06
H 0.94 1.18 1.34
H 1.40 1.30 -0.97
H -0.88 -0.27 -1.75
H -0.83 1.48 -1.58
H -2.61 0.27 -0.21
H -1.58 1.34 0.75